Acidities of CCc1cccc2cc(S(C)(=O)=O)[nH]c12 (computed, isolated molecules, 298.15 K, from a machine-learned potential, ±3 kJ/mol)

ion formed                           atom  deprotonation enthalpy (kJ/mol)
CCc1cccc2cc(S(C)(=O)=O)[n-]c12       N     1391.3
[CH2-]S(=O)(=O)c1cc2cccc(CC)c2[nH]1  C     1498.3